Computed acidities (isolated molecules, 298.15 K, from a machine-learned potential, ±0.5 kcal/mol)

**O=C(S)CO**

ion formed,atom,deprotonation enthalpy (kcal/mol)
O=C([S-])CO,S,325.7
O=C(S)[CH-]O,C,355.6

**O=C(O)CC(=O)NCF**

ion formed,atom,deprotonation enthalpy (kcal/mol)
O=C([O-])CC(=O)NCF,O,326.4
O=C(O)CC(=O)[N-]CF,N,331.5
O=C(O)[CH-]C(=O)NCF,C,335.1

**NCNC(=O)OCS**

ion formed,atom,deprotonation enthalpy (kcal/mol)
NCNC(=O)OC[S-],S,342.9
NC[N-]C(=O)OCS,N,351.2
[NH-]CNC(=O)OCS,N,379.6